Bonds broken and formed, computed (gas phase, 298.15 K, bond dissociation enthalpies in kJ/mol, from a machine-learned potential, ±2 kJ/mol)

Cc1ccc(-c2ccc(C3CC3)o2)cc1 + S -> SC1CC1 + Cc1ccc(-c2ccco2)cc1; broken C-C in Cc1ccc(-c2ccc(C3CC3)o2)cc1 510.8, S-H in S 380.5; formed C-S in SC1CC1 349.3, C-H in Cc1ccc(-c2ccco2)cc1 501.6; ΔH 891.3 - 850.9 = 40.4 kJ/mol

CC(=O)Oc1cnc(N)nc1 + C -> CC(C)=O + Nc1ncc(O)cn1; broken C-O in CC(=O)Oc1cnc(N)nc1 300.7, C-H in C 438.0; formed C-C in CC(C)=O 352.2, O-H in Nc1ncc(O)cn1 342.5; ΔH 738.7 - 694.7 = 44.0 kJ/mol

COC(=O)C(C)CC(C)C + OO -> COC(=O)C(O)CC(C)C + CO; broken C-C in COC(=O)C(C)CC(C)C 348.7, O-O in OO 209.5; formed C-O in COC(=O)C(O)CC(C)C 377.5, C-O in CO 384.1; ΔH 558.2 - 761.6 = -203.4 kJ/mol